Reaction thermochemistry (calculated, isolated molecules, 298.15 K, ±0.4 to 0.8 kcal/mol)

| reaction | reaction enthalpy (kcal/mol) | Gibbs energy of reaction (kcal/mol) | log10 K |
| --- | --- | --- | --- |
| C#CCP + ClCl -> C#CC(P)Cl + Cl | -24.0 | -23.6 | 17.3 |
| C#CCP + [H][H] -> C=CCP | -40.7 | -31.9 | 23.4 |
| N#Cc1cc(C(F)(F)F)n[nH]1 + ClCl -> N#Cc1[nH]nc(C(F)(F)F)c1Cl + Cl | -22.7 | -22.2 | 16.3 |
| N#Cc1cc(C(F)(F)F)n[nH]1 + O[N+](=O)[O-] -> N#Cc1[nH]nc(C(F)(F)F)c1[N+](=O)[O-] + O | -17.6 | -15.9 | 11.7 |
| NCN1CC(O)CC1=O -> NCN1CC(=O)CC1=O + [H][H] | 15.5 | 6.2 | -4.6 |
| NCN1CC(O)CC1=O + ClCl -> NCN1CC(O)C(Cl)C1=O + Cl | -27.0 | -26.4 | 19.3 |